## Conformers of NN[C@@H]1[C@H](C(N)=O)CCC[C@H]1O, calculated (isolated molecules, atoms numbered as in the SMILES, hydrogens last, ±0.4 kJ/mol)

conformer: shape | energy above the lowest (kJ/mol)
- 1: H13-N1-N2-C3 -84°; N1-N2-C3-C4 -72°; C3-C4-C5-N6 35°; C4-C5-N6-H18 178°; C10-C11-O12-H27 -57°; N2 on C3 equatorial; C5 on C4 axial; O12 on C11 equatorial; hydrogen bond N2-H···O12 2.19 Å | 0.0
- 2: H13-N1-N2-C3 -72°; N1-N2-C3-C4 -64°; C3-C4-C5-N6 96°; C4-C5-N6-H18 -168°; C10-C11-O12-H27 -64°; N2 on C3 equatorial; C5 on C4 axial; O12 on C11 equatorial | 4.9
- 3: H13-N1-N2-C3 35°; N1-N2-C3-C4 -159°; C3-C4-C5-N6 27°; C4-C5-N6-H18 176°; C10-C11-O12-H27 -53°; N2 on C3 equatorial; C5 on C4 axial; O12 on C11 equatorial; hydrogen bond N1-H···O12 2.27 Å | 9.9
- 4: H13-N1-N2-C3 -109°; N1-N2-C3-C4 -176°; C3-C4-C5-N6 163°; C4-C5-N6-H18 -8°; C10-C11-O12-H27 152°; N2 on C3 equatorial; C5 on C4 axial; O12 on C11 equatorial; hydrogen bond N2-H···O7 2.16 Å | 12.4
- 5: H13-N1-N2-C3 -61°; N1-N2-C3-C4 106°; C3-C4-C5-N6 164°; C4-C5-N6-H18 -9°; C10-C11-O12-H27 -168°; N2 on C3 equatorial; C5 on C4 axial; O12 on C11 equatorial; hydrogen bond N1-H···O7 2.02 Å | 17.7